**Bonds broken and formed (calculated, gas phase, 298.15 K, bond dissociation enthalpies in kcal/mol, ±0.5 kcal/mol)**

O=[N+]([O-])C1CCN(Cl)C1 + hydrogen fluoride (F) -> FC1CCN(Cl)C1 + O=[NH+][O-]; broken C-N in O=[N+]([O-])C1CCN(Cl)C1 59.7, F-H in hydrogen fluoride (F) 136.3; formed C-F in FC1CCN(Cl)C1 111.9, N-H in O=[NH+][O-] 70.4; ΔH 196.0 - 182.3 = 13.7 kcal/mol